## Effects of one substituent (computed, isolated molecules, 298.15 K, from a machine-learned potential, ±2 kJ/mol)

### Bond dissociation enthalpy

substituent: molecule | product | bond dissociation enthalpy (kJ/mol)
hydroxymethyl: OCc1cncc(C2CC2)c1 | OCc1cn[c]c(C2CC2)c1 + [H] | 444.5
aminomethyl: NCc1cncc(C2CC2)c1 | NCc1cn[c]c(C2CC2)c1 + [H] | 444.6
trifluoromethyl: FC(F)(F)c1cncc(C2CC2)c1 | FC(F)(F)c1cn[c]c(C2CC2)c1 + [H] | 445.5
methylthio: CSc1cncc(C2CC2)c1 | CSc1cn[c]c(C2CC2)c1 + [H] | 445.6
acetyl: CC(=O)c1cncc(C2CC2)c1 | CC(=O)c1cn[c]c(C2CC2)c1 + [H] | 445.7
dimethylamino: CN(C)c1cncc(C2CC2)c1 | CN(C)c1cn[c]c(C2CC2)c1 + [H] | 447.8
amino: Nc1cncc(C2CC2)c1 | Nc1cn[c]c(C2CC2)c1 + [H] | 448.0
benzyl: c1ccc(Cc2cncc(C3CC3)c2)cc1 | [c]1ncc(Cc2ccccc2)cc1C1CC1 + [H] | 448.6

### Deprotonation enthalpy

substituent: molecule | product | deprotonation enthalpy (kJ/mol)
nitro: CC(=O)Oc1cccc(NC[N+](=O)[O-])c1 | CC(=O)Oc1cccc(N[CH-][N+](=O)[O-])c1 | 1446.3
formyl: CC(=O)Oc1cccc(NCC=O)c1 | CC(=O)Oc1cccc(N[CH-]C=O)c1 | 1462.0
acetyl: CC(=O)CNc1cccc(OC(C)=O)c1 | CC(=O)[CH-]Nc1cccc(OC(C)=O)c1 | 1476.9
methylsulfonyl: CC(=O)Oc1cccc(NCS(C)(=O)=O)c1 | CC(=O)Oc1cccc(N[CH-]S(C)(=O)=O)c1 | 1490.8
carboxy: CC(=O)Oc1cccc(NCC(=O)O)c1 | CC(=O)Oc1cccc(N[CH-]C(=O)O)c1 | 1492.5
cyano: CC(=O)Oc1cccc(NCC#N)c1 | CC(=O)Oc1cccc(N[CH-]C#N)c1 | 1493.6
methoxycarbonyl: COC(=O)CNc1cccc(OC(C)=O)c1 | COC(=O)[CH-]Nc1cccc(OC(C)=O)c1 | 1498.6
carbamoyl: CC(=O)Oc1cccc(NCC(N)=O)c1 | CC(=O)Oc1cccc(N[CH-]C(N)=O)c1 | 1519.2